## Geometry, calculated (isolated molecules, Å, at the energy minimum)

36
C17H13N5O
C 0.238 3.223 -0.937
C -1.396 -2.100 3.070
C -0.191 -1.721 0.530
N -1.984 3.254 -2.544
C 0.309 -2.684 1.457
C -0.795 2.269 -0.808
C -0.298 -0.221 -2.834
H 0.082 1.083 0.535
C 1.444 3.378 -0.111
H 1.785 -4.194 1.870
O 1.930 1.207 -0.004
H 2.024 -2.364 -1.989
H 1.737 4.394 0.123
H -2.689 -0.482 2.481
N -1.874 2.326 -1.622
C 2.063 -3.353 -0.072
C -1.863 -1.113 2.182
H 2.639 0.688 0.385
N 2.267 2.516 0.357
C -0.317 -2.859 2.717
C 1.562 -2.443 -1.016
C 0.012 -0.835 -1.842
H 0.701 4.987 -2.061
C -0.003 4.180 -1.901
H 2.925 -3.958 -0.314
H -0.612 0.345 -3.677
H -1.877 -2.235 4.028
H -2.734 0.622 0.597
C -1.819 0.252 0.136
N -1.073 4.195 -2.705
H -2.060 -0.027 -0.885
N -0.813 1.311 0.132
C 1.434 -3.481 1.136
H 0.082 -3.606 3.390
C -1.295 -0.904 0.947
C 0.459 -1.649 -0.751
SMILES: C#Cc1cccc2cccc(CNc3nnncc3/C=N\O)c12